## Conformers, computed (gas phase, atoms numbered as in the SMILES, hydrogens last, from a machine-learned potential, ±0.1 kcal/mol)

### CC(=O)CCc1cccc(C)c1

conformer	shape	relative energy (kcal/mol)
1	C1-C2-C4-C5 -155°; C2-C4-C5-C6 71°; C4-C5-C6-C7 80°	0.00
2	C1-C2-C4-C5 -116°; C2-C4-C5-C6 62°; C4-C5-C6-C7 83°	0.08
3	C1-C2-C4-C5 155°; C2-C4-C5-C6 -73°; C4-C5-C6-C7 95°	0.12
4	C1-C2-C4-C5 -180°; C2-C4-C5-C6 180°; C4-C5-C6-C7 89°	0.35
5	C1-C2-C4-C5 180°; C2-C4-C5-C6 -179°; C4-C5-C6-C7 89°	0.37

### CC(=O)CCc1cccc(CO)c1

conformer	shape	relative energy (kcal/mol)
1	C1-C2-C4-C5 -160°; C2-C4-C5-C6 71°; C4-C5-C6-C7 80°; C9-C10-C11-O12 -70°; C10-C11-O12-H26 -55°	0.00
2	C1-C2-C4-C5 -161°; C2-C4-C5-C6 73°; C4-C5-C6-C7 83°; C9-C10-C11-O12 54°; C10-C11-O12-H26 56°	0.02
3	C1-C2-C4-C5 137°; C2-C4-C5-C6 -67°; C4-C5-C6-C7 93°; C9-C10-C11-O12 130°; C10-C11-O12-H26 -54°	0.26
4	C1-C2-C4-C5 177°; C2-C4-C5-C6 -180°; C4-C5-C6-C7 -94°; C9-C10-C11-O12 124°; C10-C11-O12-H26 -56°	0.46
5	C1-C2-C4-C5 115°; C2-C4-C5-C6 -62°; C4-C5-C6-C7 -84°; C9-C10-C11-O12 -5°; C10-C11-O12-H26 179°	1.01

### CC(=O)CCc1cccc(F)c1

conformer	shape	relative energy (kcal/mol)
1	C1-C2-C4-C5 -159°; C2-C4-C5-C6 73°; C4-C5-C6-C7 -96°	0.00
2	C1-C2-C4-C5 -160°; C2-C4-C5-C6 73°; C4-C5-C6-C7 84°	0.04
3	C1-C2-C4-C5 179°; C2-C4-C5-C6 180°; C4-C5-C6-C7 -91°	0.38
4	C1-C2-C4-C5 174°; C2-C4-C5-C6 177°; C4-C5-C6-C7 86°	0.43
5	C1-C2-C4-C5 -100°; C2-C4-C5-C6 -179°; C4-C5-C6-C7 83°	1.63